Calculated vibrations (gas phase, harmonic)

**C=C/C=C\C=C/SC, C7H10S**

Harmonic vibrations (cm^-1): 38, 46, 102, 126, 163, 187, 238, 314, 360, 458, 526, 654, 710, 742, 744, 775, 828, 923, 926, 940, 978, 986, 1000, 1024, 1051, 1172, 1232, 1277, 1322, 1355, 1370, 1414, 1477, 1479, 1492, 1586, 1646, 1675, 3050, 3140, 3148, 3151, 3154, 3163, 3170, 3176, 3192, 3245
Zero-point energy: 388 kJ/mol
Entropy at 298.15 K (vibrations below 60 cm^-1 counted as 60): 410.3 J/(mol K)
Rotational constants (GHz): 8.898, 0.551, 0.525

**C=C/C=C/C=C/c1ccc(Cl)cc1, C12H11Cl**

Harmonic vibrations (cm^-1): 22, 52, 67, 84, 160, 162, 230, 234, 280, 284, 367, 376, 414, 426, 510, 515, 562, 643, 655, 701, 720, 821, 834, 854, 862, 896, 919, 947, 963, 964, 980, 997, 1032, 1036, 1120, 1124, 1158, 1187, 1199, 1237, 1251, 1302, 1314, 1325, 1327, 1332, 1357, 1435, 1459, 1530, 1609, 1630, 1642, 1674, 1680, 3141, 3143, 3144, 3149, 3158, 3160, 3181, 3195, 3213, 3214, 3246
Zero-point energy: 499 kJ/mol
Entropy at 298.15 K (vibrations below 60 cm^-1 counted as 60): 468.2 J/(mol K)
Rotational constants (GHz): 3.853, 0.184, 0.175